Conformers (computed, isolated molecules, atoms numbered as in the SMILES, hydrogens last, ±0.4 kJ/mol)

CNS(=O)(=O)c1onc(C(F)(F)F)c1CC(F)(F)F

| conformer | shape | ΔE (kJ/mol) |
| --- | --- | --- |
| 1 | C1-N2-S3-O4 180°; N2-S3-C6-O7 -83°; N8-C9-C10-F11 -7°; C9-C14-C15-C16 94°; C14-C15-C16-F17 60° | 0.00 |
| 2 | C1-N2-S3-O4 -48°; N2-S3-C6-O7 63°; N8-C9-C10-F11 151°; C9-C14-C15-C16 -82°; C14-C15-C16-F17 179° | 1.57 |
| 3 | C1-N2-S3-O4 176°; N2-S3-C6-O7 44°; N8-C9-C10-F11 0°; C9-C14-C15-C16 97°; C14-C15-C16-F17 59° | 5.48 |
| 4 | C1-N2-S3-O4 39°; N2-S3-C6-O7 50°; N8-C9-C10-F11 -6°; C9-C14-C15-C16 95°; C14-C15-C16-F17 -61° | 8.16 |

O=C(Nc1ccc(F)cc1)Nc1ccc(Cl)cc1

| conformer | shape | ΔE (kJ/mol) |
| --- | --- | --- |
| 1 | O1-C2-N3-C4 175°; C2-N3-C4-C5 63°; O1-C2-N11-C12 1°; C2-N11-C12-C13 11° | 0.00 |
| 2 | O1-C2-N3-C4 -2°; C2-N3-C4-C5 -9°; O1-C2-N11-C12 -178°; C2-N11-C12-C13 126° | 1.64 |
| 3 | O1-C2-N3-C4 -2°; C2-N3-C4-C5 -165°; O1-C2-N11-C12 -1°; C2-N11-C12-C13 -166° | 2.79 |
| 4 | O1-C2-N3-C4 150°; C2-N3-C4-C5 154°; O1-C2-N11-C12 152°; C2-N11-C12-C13 -25° | 11.06 |

CN(C)N1CC[C@@H](Cl)CC1=O

| conformer | shape | ΔE (kJ/mol) |
| --- | --- | --- |
| 1 | C1-N2-N4-C5 -106° | 0.00 |
| 2 | C1-N2-N4-C5 -125° | 1.69 |
| 3 | C1-N2-N4-C5 130° | 16.64 |
| 4 | C1-N2-N4-C5 65° | 17.64 |
| 5 | C1-N2-N4-C5 63° | 19.15 |

COC(=O)c1cccc2c1NCC[C@@H]([N+](=O)[O-])S2

| conformer | shape | ΔE (kJ/mol) |
| --- | --- | --- |
| 1 | C1-O2-C3-O4 1°; O2-C3-C5-C6 6°; C13-C14-N15-O16 67°; hydrogen bond N11-H···O4 1.87 Å | 0.00 |
| 2 | C1-O2-C3-O4 -1°; O2-C3-C5-C6 -6°; C13-C14-N15-O16 -90°; hydrogen bond N11-H···O4 1.86 Å | 5.23 |
| 3 | C1-O2-C3-O4 0°; O2-C3-C5-C6 -1°; C13-C14-N15-O16 -174°; hydrogen bond N11-H···O4 1.81 Å | 6.84 |
| 4 | C1-O2-C3-O4 0°; O2-C3-C5-C6 -165°; C13-C14-N15-O16 59° | 12.72 |